Computed conformers (isolated molecules, atoms numbered as in the SMILES, hydrogens last, from a machine-learned potential, ±0.4 kJ/mol)

**CCc1ccc(C(=O)OC)s1**

conformer	shape	energy above the lowest (kJ/mol)
1	C1-C2-C3-C4 -105°; C5-C6-C7-O8 1°; C6-C7-O9-C10 180°	0.0
2	C1-C2-C3-C4 -110°; C5-C6-C7-O8 -179°; C6-C7-O9-C10 -180°	0.7
3	C1-C2-C3-C4 0°; C5-C6-C7-O8 0°; C6-C7-O9-C10 -180°	1.1
4	C1-C2-C3-C4 29°; C5-C6-C7-O8 -180°; C6-C7-O9-C10 -180°	2.6

**CC(=O)OC[C@H](OC(C)=O)B(O)O**

conformer	shape	energy above the lowest (kJ/mol)
1	C1-C2-O4-C5 -178°; C2-O4-C5-C6 108°; O4-C5-C6-O7 -66°; C5-C6-O7-C8 161°; C6-O7-C8-C9 -174°; hydrogen bond O13-H···O10 1.88 Å	0.0
2	C1-C2-O4-C5 -174°; C2-O4-C5-C6 -108°; O4-C5-C6-O7 -163°; C5-C6-O7-C8 153°; C6-O7-C8-C9 -177°; hydrogen bond O12-H···O3 1.88 Å; hydrogen bond O13-H···O10 1.96 Å	5.9
3	C1-C2-O4-C5 177°; C2-O4-C5-C6 -172°; O4-C5-C6-O7 73°; C5-C6-O7-C8 153°; C6-O7-C8-C9 -178°; hydrogen bond O13-H···O10 1.98 Å	8.5
4	C1-C2-O4-C5 -179°; C2-O4-C5-C6 179°; O4-C5-C6-O7 68°; C5-C6-O7-C8 178°; C6-O7-C8-C9 178°	16.3
5	C1-C2-O4-C5 180°; C2-O4-C5-C6 172°; O4-C5-C6-O7 -174°; C5-C6-O7-C8 -75°; C6-O7-C8-C9 177°	18.4